## Proton affinities, computed (isolated molecules, 298.15 K, ±0.02 eV)

### COCOC(=S)CC1CCC1

ion formed	atom	proton affinity (eV)
COCOC(=[SH+])CC1CCC1	S	9.117
C[OH+]COC(=S)CC1CCC1	O	8.662

### NC(=O)CC(=O)OCB(O)O

ion formed	atom	proton affinity (eV)
NC(=[OH+])CC(=O)OCB(O)O	O	9.229
NC(=O)CC(=[OH+])OCB(O)O	O	8.678